Calculated acidities of C#CCNC(=O)NCC=C (isolated molecules, 298.15 K, ±0.02 eV):

ion formed	atom	deprotonation enthalpy (eV)
C#CC[N-]C(=O)NCC=C	N	15.305
C#CCNC(=O)[N-]CC=C	N	15.362
[C-]#CCNC(=O)NCC=C	C	15.783